# Enthalpies of isomers of C10H20O (computed, gas phase, 298.15 K, machine-learned potential, ±0.9 kJ/mol)

isomer,enthalpy above the lowest of these (kJ/mol)
CC(C)(C)[C@H]1CC[C@@H](O)CC1,2
CC(C)(C)[C@H]1CC[C@H](O)CC1,0